Tautomers (computed, gas phase, 298.15 K, ±3 kJ/mol)

tautomer A,tautomer B,ΔH (A to B) (kJ/mol),ΔG (A to B) (kJ/mol),B at equilibrium (%)
COC(O)=C(c1ccccc1)c1ccccc1,COC(=O)C(c1ccccc1)c1ccccc1,-86,-85,>99
C=C(O)N(O)c1cc2ccncc2cc1C(C)C,CC(=O)N(O)c1cc2ccncc2cc1C(C)C,-98,-100,>99